**Computed conformers (isolated molecules, atoms numbered as in the SMILES, hydrogens last, machine-learned potential, ±0.1 kcal/mol)**

C/C=C\[C@@H](C=O)COC

conformer: shape, energy above the lowest (kcal/mol)
1: C2-C3-C4-C5 79°; C3-C4-C5-O6 -104°; C3-C4-C7-O8 -178°; C4-C7-O8-C9 -180°, 0.00
2: C2-C3-C4-C5 113°; C3-C4-C5-O6 118°; C3-C4-C7-O8 68°; C4-C7-O8-C9 -178°, 0.16
3: C2-C3-C4-C5 78°; C3-C4-C5-O6 -123°; C3-C4-C7-O8 -62°; C4-C7-O8-C9 178°, 0.19
4: C2-C3-C4-C5 155°; C3-C4-C5-O6 20°; C3-C4-C7-O8 -179°; C4-C7-O8-C9 -179°, 0.30
5: C2-C3-C4-C5 100°; C3-C4-C5-O6 -140°; C3-C4-C7-O8 -63°; C4-C7-O8-C9 -180°, 0.37

C=CNC(=O)NC(C)C

1: C1-C2-N3-C4 -173°; C2-N3-C4-O5 -2°; N3-C4-N6-C7 171°; C4-N6-C7-C8 163°, 0.00
2: C1-C2-N3-C4 174°; C2-N3-C4-O5 166°; N3-C4-N6-C7 -173°; C4-N6-C7-C8 -162°, 1.05
3: C1-C2-N3-C4 -179°; C2-N3-C4-O5 -1°; N3-C4-N6-C7 18°; C4-N6-C7-C8 -170°, 1.39
4: C1-C2-N3-C4 -173°; C2-N3-C4-O5 -1°; N3-C4-N6-C7 173°; C4-N6-C7-C8 67°, 1.79
5: C1-C2-N3-C4 -17°; C2-N3-C4-O5 170°; N3-C4-N6-C7 -171°; C4-N6-C7-C8 158°, 2.25